**Bond dissociation enthalpies (computed, isolated molecules, 298.15 K, some bonds left out, ±0.5 kcal/mol)**

COc1ccc(CC=[N+]=[N-])cc1

bond,radicals formed,bond dissociation enthalpy (kcal/mol)
C-O,methyl radical ([CH3]) + [N-]=[N+]=CCc1ccc([O])cc1,64.2
C-O,methoxy radical (C[O]) + [N-]=[N+]=CCc1cc[c]cc1,101.8
C-C,COc1cc[c]cc1 + [CH2]C=[N+]=[N-],84.9
C-C,[CH2]c1ccc(OC)cc1 + [CH]=[N+]=[N-],73.1
C-H,[CH2]Oc1ccc(CC=[N+]=[N-])cc1 + hydrogen atom ([H]),97.6
C-H,COc1[c]cc(CC=[N+]=[N-])cc1 + hydrogen atom ([H]),112.4
C-H,COc1c[c]c(CC=[N+]=[N-])cc1 + hydrogen atom ([H]),112.4
C-H,COc1ccc([CH]C=[N+]=[N-])cc1 + hydrogen atom ([H]),73.2
C-H,COc1ccc(C[C]=[N+]=[N-])cc1 + hydrogen atom ([H]),95.3

CC(C)(C)C1NC1Br

bond,radicals formed,bond dissociation enthalpy (kcal/mol)
C-C,methyl radical ([CH3]) + C[C](C)C1NC1Br,85.4
C-C,tert-butyl radical (C[C](C)C) + BrC1[CH]N1,95.2
C-Br,CC(C)(C)C1[CH]N1 + bromine atom ([Br]),75.1
C-H,[CH2]C(C)(C)C1NC1Br + hydrogen atom ([H]),102.8
C-H,CC(C)(C)[C]1NC1Br + hydrogen atom ([H]),103.3
N-H,CC(C)(C)C1[N]C1Br + hydrogen atom ([H]),96.2
C-H,CC(C)(C)C1N[C]1Br + hydrogen atom ([H]),101.6

c1ccc(OC2CCC(C3CC3)C2)cc1

bond,radicals formed,bond dissociation enthalpy (kcal/mol)
C-O,phenyl radical ([c]1ccccc1) + [O]C1CCC(C2CC2)C1,101.6
C-O,phenoxy radical ([O]c1ccccc1) + [CH]1CCC(C2CC2)C1,66.9
C-C,[CH]1CCC(Oc2ccccc2)C1 + [CH]1CC1,95.9
C-H,[c]1ccc(OC2CCC(C3CC3)C2)cc1 + hydrogen atom ([H]),113.6
C-H,[c]1cccc(OC2CCC(C3CC3)C2)c1 + hydrogen atom ([H]),112.3
C-H,[c]1ccccc1OC1CCC(C2CC2)C1 + hydrogen atom ([H]),112.3
C-H,c1ccc(O[C]2CCC(C3CC3)C2)cc1 + hydrogen atom ([H]),96.3
C-H,[CH]1CC(C2CC2)CC1Oc1ccccc1 + hydrogen atom ([H]),97.6
C-H,[CH]1CC(Oc2ccccc2)CC1C1CC1 + hydrogen atom ([H]),97.2
C-H,c1ccc(OC2CC[C](C3CC3)C2)cc1 + hydrogen atom ([H]),93.5
C-H,c1ccc(OC2CCC([C]3CC3)C2)cc1 + hydrogen atom ([H]),106.5
C-H,[CH]1CC1C1CCC(Oc2ccccc2)C1 + hydrogen atom ([H]),108.9
C-H,[CH]1C(Oc2ccccc2)CCC1C1CC1 + hydrogen atom ([H]),98.0

CC(=O)OCOC(=N)Cc1ccc(C#N)cc1

bond,radicals formed,bond dissociation enthalpy (kcal/mol)
C-C,methyl radical ([CH3]) + N#Cc1ccc(CC(=N)OCO[C]=O)cc1,95.6
C-O,acetyl radical (C[C]=O) + N#Cc1ccc(CC(=N)OC[O])cc1,96.2
C-O,CC([O])=O + [CH2]OC(=N)Cc1ccc(C#N)cc1,89.7
C-O,[CH2]OC(C)=O + N#Cc1ccc(CC(=N)[O])cc1,81.9
C-O,CC(=O)OC[O] + N#Cc1ccc(C[C]=N)cc1,95.6
C-C,CC(=O)OCO[C]=N + [CH2]c1ccc(C#N)cc1,82.3
C-C,[CH2]C(=N)OCOC(C)=O + N#Cc1cc[c]cc1,97.8
C-C,CC(=O)OCOC(=N)Cc1cc[c]cc1 + [C]#N,133.5
C-H,[CH2]C(=O)OCOC(=N)Cc1ccc(C#N)cc1 + hydrogen atom ([H]),97.9
C-H,CC(=O)O[CH]OC(=N)Cc1ccc(C#N)cc1 + hydrogen atom ([H]),101.5
N-H,CC(=O)OCOC(=[N])Cc1ccc(C#N)cc1 + hydrogen atom ([H]),97.6
C-H,CC(=O)OCOC(=N)[CH]c1ccc(C#N)cc1 + hydrogen atom ([H]),87.2
C-H,CC(=O)OCOC(=N)Cc1[c]cc(C#N)cc1 + hydrogen atom ([H]),113.4
C-H,CC(=O)OCOC(=N)Cc1c[c]c(C#N)cc1 + hydrogen atom ([H]),114.6

Cc1ccc[nH]1

bond,radicals formed,bond dissociation enthalpy (kcal/mol)
C-C,methyl radical ([CH3]) + [c]1ccc[nH]1,110.9
C-H,[CH2]c1ccc[nH]1 + hydrogen atom ([H]),87.0
C-H,Cc1[c]cc[nH]1 + hydrogen atom ([H]),119.2
C-H,Cc1c[c]c[nH]1 + hydrogen atom ([H]),119.2
C-H,Cc1cc[c][nH]1 + hydrogen atom ([H]),119.6

CS(=O)(=O)CPc1ccncc1

bond,radicals formed,bond dissociation enthalpy (kcal/mol)
C-S,methyl radical ([CH3]) + O=[S](=O)CPc1ccncc1,71.1
C-S,C[S](=O)=O + [CH2]Pc1ccncc1,68.5
C-P,[CH2]S(C)(=O)=O + [PH]c1ccncc1,71.9
C-P,CS(=O)(=O)C[PH] + [c]1ccncc1,84.7
C-H,[CH2]S(=O)(=O)CPc1ccncc1 + hydrogen atom ([H]),104.6
C-H,CS(=O)(=O)[CH]Pc1ccncc1 + hydrogen atom ([H]),97.1
P-H,CS(=O)(=O)C[P]c1ccncc1 + hydrogen atom ([H]),78.7
C-H,CS(=O)(=O)CPc1[c]cncc1 + hydrogen atom ([H]),112.7
C-H,CS(=O)(=O)CPc1c[c]ncc1 + hydrogen atom ([H]),107.5

NN1CCN(C2CC2)CC1

bond,radicals formed,bond dissociation enthalpy (kcal/mol)
N-N,amino radical ([NH2]) + C1CN(C2CC2)CC[N]1,64.4
C-N,NN1CC[N]CC1 + [CH]1CC1,92.3
N-H,[NH]N1CCN(C2CC2)CC1 + hydrogen atom ([H]),81.6
C-H,NN1[CH]CN(C2CC2)CC1 + hydrogen atom ([H]),94.1
C-H,NN1C[CH]N(C2CC2)CC1 + hydrogen atom ([H]),93.3
C-H,NN1CCN([C]2CC2)CC1 + hydrogen atom ([H]),99.7
C-H,NN1CCN(C2[CH]C2)CC1 + hydrogen atom ([H]),109.5

C#CCOC(=O)CC

bond,radicals formed,bond dissociation enthalpy (kcal/mol)
C-C,[C]#C + [CH2]OC(=O)CC,121.0
C-O,C#C[CH2] + CCC([O])=O,74.6
C-O,C#CC[O] + CC[C]=O,100.0
C-C,C#CCO[C]=O + ethyl radical ([CH2]C),94.1
C-C,C#CCOC([CH2])=O + methyl radical ([CH3]),86.7
C-H,[C]#CCOC(=O)CC + hydrogen atom ([H]),133.7
C-H,C#C[CH]OC(=O)CC + hydrogen atom ([H]),87.4
C-H,C#CCOC(=O)[CH]C + hydrogen atom ([H]),93.6
C-H,C#CCOC(=O)C[CH2] + hydrogen atom ([H]),101.9